# Reaction thermochemistry, calculated (isolated molecules, 298.15 K, from a machine-learned potential, ±2 kJ/mol)

{"reaction": "COC1CCOCC1 + ClCl → ClCOC1CCOCC1 + Cl", "delta_h_kj_per_mol": -136.4, "gibbs_energy_of_reaction_kj_per_mol": -133.3}
{"reaction": "COC1CCOCC1 + ClCl → COC1(Cl)CCOCC1 + Cl", "delta_h_kj_per_mol": -149.1, "gibbs_energy_of_reaction_kj_per_mol": -143.6}
{"reaction": "ClC1CCOCC1 + ClCl → ClC1CCOCC1Cl + Cl", "delta_h_kj_per_mol": -122.5, "gibbs_energy_of_reaction_kj_per_mol": -120.2}
{"reaction": "ClC1CCOCC1 → C1=CCOCC1 + Cl", "delta_h_kj_per_mol": 71.1, "gibbs_energy_of_reaction_kj_per_mol": 25.0}
{"reaction": "ClC1CCOCC1 + O → OC1CCOCC1 + Cl", "delta_h_kj_per_mol": 23.3, "gibbs_energy_of_reaction_kj_per_mol": 25.3}
{"reaction": "ClC1CCOCC1 + ClCl → ClC1CCOC(Cl)C1 + Cl", "delta_h_kj_per_mol": -140.4, "gibbs_energy_of_reaction_kj_per_mol": -137.8}
{"reaction": "N#CC1CCOCC1 + C → C#N + CC1CCOCC1", "delta_h_kj_per_mol": 45.4, "gibbs_energy_of_reaction_kj_per_mol": 44.2}
{"reaction": "N#CC1CCOCC1 + O → NC(=O)C1CCOCC1", "delta_h_kj_per_mol": -70.3, "gibbs_energy_of_reaction_kj_per_mol": -25.8}
{"reaction": "N#CC1CCOCC1 + ClCl → N#CC1CCOCC1Cl + Cl", "delta_h_kj_per_mol": -120.6, "gibbs_energy_of_reaction_kj_per_mol": -118.2}
{"reaction": "N#CC1CCOCC1 + ClCl → N#CC1(Cl)CCOCC1 + Cl", "delta_h_kj_per_mol": -113.3, "gibbs_energy_of_reaction_kj_per_mol": -110.4}
{"reaction": "O=C(O)C1CCOCC1 + CN → CNC(=O)C1CCOCC1 + O", "delta_h_kj_per_mol": -26.1, "gibbs_energy_of_reaction_kj_per_mol": -24.5}
{"reaction": "O=C(O)C1CCOCC1 + ClCl → O=C(O)C1CCOC(Cl)C1 + Cl", "delta_h_kj_per_mol": -138.2, "gibbs_energy_of_reaction_kj_per_mol": -133.3}
{"reaction": "O=C(O)C1CCOCC1 + ClCl → O=C(O)C1(Cl)CCOCC1 + Cl", "delta_h_kj_per_mol": -118.7, "gibbs_energy_of_reaction_kj_per_mol": -114.5}
{"reaction": "O=C(O)C1CCOCC1 + CO → COC(=O)C1CCOCC1 + O", "delta_h_kj_per_mol": -20.6, "gibbs_energy_of_reaction_kj_per_mol": -15.7}
{"reaction": "OCC1CCOCC1 + ClCl → OC(Cl)C1CCOCC1 + Cl", "delta_h_kj_per_mol": -145.6, "gibbs_energy_of_reaction_kj_per_mol": -142.2}
{"reaction": "OCC1CCOCC1 + C → CC1CCOCC1 + CO", "delta_h_kj_per_mol": 31.4, "gibbs_energy_of_reaction_kj_per_mol": 24.1}
{"reaction": "OCC1CCOCC1 → C=C1CCOCC1 + O", "delta_h_kj_per_mol": 29.4, "gibbs_energy_of_reaction_kj_per_mol": -16.5}
{"reaction": "OCC1CCOCC1 + ClCl → OCC1CCOCC1Cl + Cl", "delta_h_kj_per_mol": -132.4, "gibbs_energy_of_reaction_kj_per_mol": -129.9}
{"reaction": "C=C(C)C1=NCCO1 + C → C=CC + CC1=NCCO1", "delta_h_kj_per_mol": 18.1, "gibbs_energy_of_reaction_kj_per_mol": 8.7}
{"reaction": "C=C(C)C1=NCCO1 + [H][H] → CC(C)C1=NCCO1", "delta_h_kj_per_mol": -121.7, "gibbs_energy_of_reaction_kj_per_mol": -85.2}
{"reaction": "C=C(C)C1=NCCO1 + O → CC(CO)C1=NCCO1", "delta_h_kj_per_mol": -43.3, "gibbs_energy_of_reaction_kj_per_mol": 5.4}
{"reaction": "C=C(C)C1=NCCO1 + [H][H] → C=C(C)C1NCCO1", "delta_h_kj_per_mol": -39.7, "gibbs_energy_of_reaction_kj_per_mol": -2.7}